**Enthalpies of isomers, computed (gas phase, 298.15 K, ±0.3 kcal/mol)**

**C7H15N3O**

isomer,enthalpy above the lowest of these (kcal/mol)
C[C@@H]1CCCN(/C=N\O)[C@H]1N,3.3
C[C@@H]1CCCN(/C=N\O)[C@@H]1N,2.8
C[C@@H]1CCCN(/C=N/O)[C@H]1N,1.2
C[C@@H]1CCCN(/C=N/O)[C@@H]1N,0.0

**C18H21ClN2O3**

isomer,enthalpy above the lowest of these (kcal/mol)
O=CC(=O)c1cc(Cl)nc(NC(=O)[C@@H]2CC[C@@H]3CCCC[C@@H]3C2)c1,9.5
O=CC(=O)c1cc(Cl)nc(NC(=O)[C@@H]2CC[C@@H]3CCCC[C@H]3C2)c1,6.4
O=CC(=O)c1cc(Cl)nc(NC(=O)[C@@H]2CC[C@H]3CCCC[C@H]3C2)c1,3.7
O=CC(=O)c1cc(Cl)nc(NC(=O)[C@@H]2CC[C@H]3CCCC[C@@H]3C2)c1,0.0

**C17H23N5S**

isomer,enthalpy above the lowest of these (kcal/mol)
CS[C@@H]1CCc2ncncc2[C@H](CCc2cnccc2N)CN1,3.2
CS[C@@H]1CCc2ncncc2[C@@H](CCc2cnccc2N)CN1,0.0

**C5H8N2**

isomer,enthalpy above the lowest of these (kcal/mol)
C=C/C=C/C=N/N,29.3
N#CC/C=C/CN,3.9
C/N=C/CCC#N,0.0